## Bonds broken and formed (computed, isolated molecules, 298.15 K, bond dissociation enthalpies in kcal/mol, ±0.6 kcal/mol)

C#Cc1ccc([N+](=O)[O-])nc1 + chlorine, ClCl → C#Cc1ccc([N+](=O)[O-])nc1Cl + hydrogen chloride, Cl: ΔH -28.3 kcal/mol
  broken: C-H in C#Cc1ccc([N+](=O)[O-])nc1 109.8, Cl-Cl in chlorine, ClCl 57.8
  formed: C-Cl in C#Cc1ccc([N+](=O)[O-])nc1Cl 92.9, H-Cl in hydrogen chloride, Cl 103.0